Computed positions (Å) and forces (kcal/mol/Å, ±0.2), a distorted molecule. Atoms in the order of the SMILES, hydrogens last

NC/C=N/C(=O)CCO

Energy above the relaxed shape: 5.5 kcal/mol

atom x y z Fx Fy Fz
N1 -2.473 1.025 2.502 -26.7 -11.9 -4.6
C2 -2.616 0.757 1.086 -21.3 41.1 -10.4
C3 -1.516 0.002 0.483 28.5 -4.1 -9.8
N4 -0.780 0.505 -0.438 6.8 -12.3 3.9
C5 0.275 -0.334 -0.918 -15.3 -9.2 -9.2
O6 0.064 -1.467 -1.320 3.9 12.6 7.1
C7 1.620 0.323 -0.978 9.8 22.4 35.9
C8 2.699 -0.570 -1.537 -3.3 -30.6 35.4
O9 2.900 -1.792 -0.754 -5.6 31.0 -13.5
H10 -1.645 1.509 2.700 29.0 17.8 4.7
H11 -2.459 0.177 3.029 -0.7 -11.5 9.0
H12 -3.540 0.212 0.924 -5.2 -2.0 1.3
H13 -2.727 1.754 0.574 3.9 -25.2 6.7
H14 -1.288 -0.984 0.913 -1.4 2.1 -3.1
H15 1.873 0.643 0.082 -5.7 -7.5 -25.0
H16 1.530 1.267 -1.544 0.2 -9.0 2.9
H17 3.661 -0.129 -1.560 16.4 17.7 0.7
H18 2.419 -0.830 -2.515 -5.9 -10.9 -33.6
H19 2.062 -2.237 -0.856 -7.2 -10.4 1.8